## Conformers, calculated (gas phase, atoms numbered as in the SMILES, hydrogens last, ±0.1 kcal/mol)

### NC(=O)CC(=O)C(=O)CO

conformer: shape, ΔE (kcal/mol)
1: H11-N1-C2-O3 2°; N1-C2-C4-C5 174°; C2-C4-C5-O6 119°; C4-C5-C7-O8 -31°; C5-C7-C9-O10 176°; hydrogen bond O10-H···O8 2.09 Å, 0.00
2: H11-N1-C2-O3 -173°; N1-C2-C4-C5 -170°; C2-C4-C5-O6 -121°; C4-C5-C7-O8 29°; C5-C7-C9-O10 -175°; hydrogen bond O10-H···O8 2.09 Å, 0.01
3: H11-N1-C2-O3 -180°; N1-C2-C4-C5 169°; C2-C4-C5-O6 -125°; C4-C5-C7-O8 52°; C5-C7-C9-O10 35°; hydrogen bond O10-H···O3 1.99 Å, 1.21

### COC(=O)[C@@]12CCCC[C@@]13CCC[C@@H]3CC2

1: C1-O2-C3-O4 1°; O2-C3-C5-C6 -46°; C3 on C5 equatorial; C16 on C5 axial; C11 on C10 axial; C14 on C10 equatorial, 0.00
2: C1-O2-C3-O4 -1°; O2-C3-C5-C6 133°; C3 on C5 equatorial; C16 on C5 axial; C11 on C10 axial; C14 on C10 equatorial, 0.47
3: C1-O2-C3-O4 0°; O2-C3-C5-C6 58°; C3 on C5 equatorial; C16 on C5 axial; C11 on C10 axial; C14 on C10 equatorial, 2.07

### COC(=O)[C@@]12CCCC[C@@]13CCC[C@H]3CC2

1: C1-O2-C3-O4 -2°; O2-C3-C5-C6 130°; C3 on C5 equatorial; C16 on C5 axial; C11 on C10 axial; C14 on C10 equatorial, 0.00
2: C1-O2-C3-O4 2°; O2-C3-C5-C6 -37°; C3 on C5 equatorial; C16 on C5 axial; C11 on C10 axial; C14 on C10 equatorial, 0.01
3: C1-O2-C3-O4 -1°; O2-C3-C5-C6 149°, 0.66
4: C1-O2-C3-O4 2°; O2-C3-C5-C6 -31°, 1.33